**Calculated bond dissociation enthalpies (isolated molecules, 298.15 K, ±0.02 eV)**

NC1C=CCC=C1:

bond,radicals formed,bond dissociation enthalpy (eV)
C-H,NC1[C]=CCC=C1 + [H],4.767
C-H,NC1C=[C]CC=C1 + [H],4.737
N-H,[NH]C1C=CCC=C1 + [H],4.393
C-H,NC1C=C[CH]C=C1 + [H],3.301
C-H,N[C]1C=CCC=C1 + [H],3.050
C-N,[NH2] + [CH]1C=CCC=C1,2.691

CC=CCO[N+](=O)[O-]:

bond,radicals formed,bond dissociation enthalpy (eV)
C-H,CC=[C]CO[N+](=O)[O-] + [H],4.805
C-H,C[C]=CCO[N+](=O)[O-] + [H],4.717
C-C,[CH3] + [CH]=CCO[N+](=O)[O-],4.469
C-C,[CH]=CC + [CH2]O[N+](=O)[O-],4.399
C-H,[CH2]C=CCO[N+](=O)[O-] + [H],3.799
C-H,CC=C[CH]O[N+](=O)[O-] + [H],3.706
C-O,[CH2]C=CC + [O][N+](=O)[O-],2.960
N-O,CC=CC[O] + O=[N+][O-],1.823

CCCC(O)CC#N:

bond,radicals formed,bond dissociation enthalpy (eV)
C-C,[CH2]C(O)CCC + [C]#N,5.305
O-H,CCCC([O])CC#N + [H],4.651
C-H,[CH2]CCC(O)CC#N + [H],4.402
C-H,CC[CH]C(O)CC#N + [H],4.338
C-H,C[CH]CC(O)CC#N + [H],4.293
C-O,CCC[CH]CC#N + [OH],4.211
C-H,CCC[C](O)CC#N + [H],4.144
C-H,CCCC(O)[CH]C#N + [H],4.124
C-C,[CH2]C + [CH2]C(O)CC#N,3.912
C-C,[CH3] + [CH2]CC(O)CC#N,3.879
C-C,[CH2]CC + N#CC[CH]O,3.834
C-C,CCC[CH]O + [CH2]C#N,3.529

NCn1cccn1:

bond,radicals formed,bond dissociation enthalpy (eV)
C-H,NCn1c[c]cn1 + [H],5.221
C-H,NCn1[c]ccn1 + [H],5.176
C-H,NCn1cc[c]n1 + [H],5.084
N-H,[NH]Cn1cccn1 + [H],4.466
C-N,[CH2]N + C1=C[N]N=C1,4.000
C-H,N[CH]n1cccn1 + [H],3.925
C-N,[NH2] + [CH2]n1cccn1,3.606

C=CC1CC(N)CO1:

bond,radicals formed,bond dissociation enthalpy (eV)
C-H,[CH]=CC1CC(N)CO1 + [H],4.850
C-H,C=[C]C1CC(N)CO1 + [H],4.725
N-H,C=CC1CC([NH])CO1 + [H],4.346
C-H,C=CC1[CH]C(N)CO1 + [H],4.323
C-C,[CH]=C + NC1C[CH]OC1,4.143
C-H,C=CC1CC(N)[CH]O1 + [H],4.058
C-H,C=CC1C[C](N)CO1 + [H],3.998
C-N,C=CC1C[CH]CO1 + [NH2],3.680
C-H,C=C[C]1CC(N)CO1 + [H],3.401

N#Cc1ccc(S)s1:

bond,radicals formed,bond dissociation enthalpy (eV)
C-C,[C]#N + Sc1cc[c]s1,5.889
C-H,N#Cc1c[c]c(S)s1 + [H],5.076
C-H,N#Cc1[c]cc(S)s1 + [H],5.071
C-S,N#Cc1cc[c]s1 + [SH],3.971
S-H,N#Cc1ccc([S])s1 + [H],3.280